**Computed reaction enthalpies from bond strengths (isolated molecules, 298.15 K, bond dissociation enthalpies in kJ/mol, from a machine-learned potential, ±2 kJ/mol)**

CC(=O)OC(=C=O)CC(N)=O + C -> CC(=C=O)CC(N)=O + CC(=O)O: ΔH -58.8 kJ/mol
  broken: C-O in CC(=O)OC(=C=O)CC(N)=O 334.7, C-H in C 438.0
  formed: C-C in CC(=C=O)CC(N)=O 374.2, O-H in CC(=O)O 457.3